Reaction enthalpies from bond strengths, computed (isolated molecules, 298.15 K, bond dissociation enthalpies in kcal/mol, machine-learned potential, ±0.5 kcal/mol)

COC(=O)C1CC1c1ccc(F)cc1 + hydrogen ([H][H]) → fluorobenzene (Fc1ccccc1) + methoxycarbonylcyclopropane (COC(=O)C1CC1)
Broken: C-C in COC(=O)C1CC1c1ccc(F)cc1 113.9, H-H in hydrogen ([H][H]) 104.1
Formed: C-H in fluorobenzene (Fc1ccccc1) 113.7, C-H in methoxycarbonylcyclopropane (COC(=O)C1CC1) 109.6
ΔH = 218.0 - 223.3 = -5.3 kcal/mol

COC1CC1OC(C)=O + ammonia (N) → CON + acetoxycyclopropane (CC(=O)OC1CC1)
Broken: O-C in COC1CC1OC(C)=O 94.8, N-H in ammonia (N) 107.2
Formed: O-N in CON 55.3, C-H in acetoxycyclopropane (CC(=O)OC1CC1) 108.9
ΔH = 202.0 - 164.2 = 37.8 kcal/mol

methoxymethylcyclopropane (COCC1CC1) + chlorine (ClCl) → chlorocyclopropane (ClC1CC1) + COCCl
Broken: C-C in methoxymethylcyclopropane (COCC1CC1) 95.4, Cl-Cl in chlorine (ClCl) 57.8
Formed: C-Cl in chlorocyclopropane (ClC1CC1) 91.7, C-Cl in COCCl 83.4
ΔH = 153.2 - 175.1 = -21.9 kcal/mol

COCC1CC1B(O)O + chloromethane (CCl) → CCOC + OB(O)C1CC1Cl
Broken: C-C in COCC1CC1B(O)O 96.3, C-Cl in chloromethane (CCl) 83.6
Formed: C-C in CCOC 87.2, C-Cl in OB(O)C1CC1Cl 91.6
ΔH = 179.9 - 178.8 = 1.1 kcal/mol

COCC1CC1C(=O)O + chloromethane (CCl) → acetic acid (CC(=O)O) + COCC1CC1Cl
Broken: C-C in COCC1CC1C(=O)O 104.5, C-Cl in chloromethane (CCl) 83.6
Formed: C-C in acetic acid (CC(=O)O) 93.8, C-Cl in COCC1CC1Cl 92.1
ΔH = 188.1 - 185.9 = 2.2 kcal/mol